# Calculated vibrations (isolated molecules, harmonic)

## NC(=O)[C@H]1C[C@@H]2CCCO[C@@H]2C1, C9H15NO2

Vibrational wavenumbers, cm⁻¹: 31, 63, 80, 152, 164, 200, 224, 266, 340, 364, 390, 474, 484, 566, 586, 641, 651, 740, 753, 815, 833, 856, 886, 907, 919, 946, 986, 992, 1025, 1054, 1065, 1074, 1092, 1114, 1135, 1151, 1195, 1223, 1233, 1259, 1272, 1295, 1298, 1309, 1334, 1335, 1337, 1361, 1364, 1381, 1393, 1410, 1440, 1482, 1494, 1502, 1505, 1519, 1626, 1761, 3000, 3001, 3035, 3041, 3046, 3052, 3056, 3061, 3085, 3092, 3106, 3108, 3123, 3610, 3754
Zero-point energy: 149.4 kcal/mol
Entropy at 298.15 K (vibrations below 60 cm^-1 counted as 60): 438.5 J/(mol K)
Rotational constants (GHz): 2.271, 0.535, 0.503

## C#Cc1c(OC(F)(F)F)cc(C(C)=O)c(SC)c1Cl, C12H8ClF3O2S

Vibrational wavenumbers, cm⁻¹: 28, 34, 53, 54, 62, 73, 79, 114, 126, 134, 153, 177, 185, 216, 217, 228, 289, 308, 329, 357, 376, 392, 451, 471, 484, 527, 551, 590, 603, 622, 646, 654, 667, 674, 680, 720, 734, 768, 794, 866, 891, 915, 981, 986, 1002, 1028, 1045, 1158, 1191, 1214, 1243, 1255, 1273, 1305, 1310, 1355, 1388, 1405, 1464, 1474, 1474, 1482, 1492, 1580, 1627, 1764, 2175, 3043, 3048, 3118, 3149, 3153, 3165, 3211, 3460
Zero-point energy: 109.1 kcal/mol
Entropy at 298.15 K (vibrations below 60 cm^-1 counted as 60): 609.7 J/(mol K)
Rotational constants (GHz): 0.441, 0.237, 0.173